# Calculated bond dissociation enthalpies (isolated molecules, 298.15 K, ±0.02 eV)

## CCC(N)C[N+](=O)[O-]

bond: radicals formed; bond dissociation enthalpy (eV)
C-H: [CH2]CC(N)C[N+](=O)[O-] + [H]; 4.401
N-H: CCC([NH])C[N+](=O)[O-] + [H]; 4.389
C-H: C[CH]C(N)C[N+](=O)[O-] + [H]; 4.312
C-H: CCC(N)[CH][N+](=O)[O-] + [H]; 4.254
C-C: [CH3] + [CH2]C(N)C[N+](=O)[O-]; 3.938
C-H: CC[C](N)C[N+](=O)[O-] + [H]; 3.870
C-N: CC[CH]C[N+](=O)[O-] + [NH2]; 3.733
C-C: CC[CH]N + [CH2][N+](=O)[O-]; 3.664
C-C: [CH2]C + N[CH]C[N+](=O)[O-]; 3.441
C-N: [CH2]C(N)CC + O=[N+][O-]; 2.712

## CCC(N)Cc1ccccc1

C-H: CCC(N)Cc1cc[c]cc1 + [H]; 4.879
C-H: CCC(N)Cc1c[c]ccc1 + [H]; 4.862
C-H: CCC(N)Cc1[c]cccc1 + [H]; 4.860
C-C: [CH2]C(N)CC + [c]1ccccc1; 4.505
N-H: CCC([NH])Cc1ccccc1 + [H]; 4.375
C-H: [CH2]CC(N)Cc1ccccc1 + [H]; 4.357
C-H: C[CH]C(N)Cc1ccccc1 + [H]; 4.309
C-H: CC[C](N)Cc1ccccc1 + [H]; 3.953
C-C: [CH3] + [CH2]C(N)Cc1ccccc1; 3.901
C-H: CCC(N)[CH]c1ccccc1 + [H]; 3.873
C-N: CC[CH]Cc1ccccc1 + [NH2]; 3.778
C-C: [CH2]C + N[CH]Cc1ccccc1; 3.562
C-C: CC[CH]N + [CH2]c1ccccc1; 3.116

## CCCC(N)CBr

N-H: CCCC([NH])CBr + [H]; 4.410
C-H: [CH2]CCC(N)CBr + [H]; 4.398
C-H: CC[CH]C(N)CBr + [H]; 4.335
C-H: CCCC(N)[CH]Br + [H]; 4.324
C-H: C[CH]CC(N)CBr + [H]; 4.282
C-C: [CH2]C + [CH2]C(N)CBr; 3.872
C-C: [CH3] + [CH2]CC(N)CBr; 3.870
C-C: CCC[CH]N + [CH2]Br; 3.659
C-H: CCC[C](N)CBr + [H]; 3.648
C-N: CCC[CH]CBr + [NH2]; 3.626
C-C: [CH2]CC + N[CH]CBr; 3.345
C-Br: [CH2]C(N)CCC + [Br]; 3.157

## CCCC(N)CC

C-H: [CH2]CCC(N)CC + [H]; 4.403
C-H: [CH2]CC(N)CCC + [H]; 4.392
N-H: CCCC([NH])CC + [H]; 4.337
C-H: C[CH]C(N)CCC + [H]; 4.300
C-H: CC[CH]C(N)CC + [H]; 4.293
C-H: C[CH]CC(N)CC + [H]; 4.262
C-H: CCC[C](N)CC + [H]; 3.956
C-C: [CH2]C(N)CCC + [CH3]; 3.882
C-C: [CH3] + [CH2]CC(N)CC; 3.841
C-C: [CH2]C + [CH2]C(N)CC; 3.831
C-N: CC[CH]CCC + [NH2]; 3.705
C-C: [CH2]CC + CC[CH]N; 3.563
C-C: CCC[CH]N + [CH2]C; 3.543

## CCCC(N)CC(=O)O

O-H: CCCC(N)CC([O])=O + [H]; 4.778
C-O: CCCC(N)C[C]=O + [OH]; 4.761
C-H: [CH2]CCC(N)CC(=O)O + [H]; 4.436
N-H: CCCC([NH])CC(=O)O + [H]; 4.421
C-H: CC[CH]C(N)CC(=O)O + [H]; 4.302
C-H: C[CH]CC(N)CC(=O)O + [H]; 4.262
C-H: CCCC(N)[CH]C(=O)O + [H]; 4.178
C-C: [CH2]C(N)CCC + O=[C]O; 4.113
C-H: CCC[C](N)CC(=O)O + [H]; 3.973
C-C: [CH2]C + [CH2]C(N)CC(=O)O; 3.862
C-C: [CH3] + [CH2]CC(N)CC(=O)O; 3.848
C-N: CCC[CH]CC(=O)O + [NH2]; 3.786
C-C: [CH2]CC + N[CH]CC(=O)O; 3.575
C-C: CCC[CH]N + [CH2]C(=O)O; 3.504

## CCCC(N)CC(C)C

C-H: [CH2]C(C)CC(N)CCC + [H]; 4.408
C-H: [CH2]CCC(N)CC(C)C + [H]; 4.400
N-H: CCCC([NH])CC(C)C + [H]; 4.346
C-H: CCCC(N)[CH]C(C)C + [H]; 4.329
C-H: CC[CH]C(N)CC(C)C + [H]; 4.304
C-H: C[CH]CC(N)CC(C)C + [H]; 4.244
C-H: CCCC(N)C[C](C)C + [H]; 4.168
C-H: CCC[C](N)CC(C)C + [H]; 3.944
C-C: [CH3] + [CH2]CC(N)CC(C)C; 3.864
C-C: [CH2]C + [CH2]C(N)CC(C)C; 3.845
C-C: [CH2]C(N)CCC + C[CH]C; 3.801
C-C: C[CH]CC(N)CCC + [CH3]; 3.786
C-N: CCC[CH]CC(C)C + [NH2]; 3.715
C-C: CCC[CH]N + [CH2]C(C)C; 3.568
C-C: [CH2]CC + CC(C)C[CH]N; 3.546